Relaxed molecules, calculated positions (Å). Atoms in no particular order

Positions:
C1 0.57 1.27 -2.02
C2 0.80 -0.49 -0.10
H3 1.35 -1.36 0.22
C4 -0.52 -1.52 2.29
H5 1.52 1.33 -2.54
C6 -0.67 -0.42 -0.43
C7 -0.46 -0.07 2.13
H8 0.28 0.32 2.82
H9 -1.42 0.35 2.42
C10 0.35 -0.11 -1.47
H11 0.47 -0.89 -2.22
C12 -0.12 0.36 0.71
N13 -0.56 -2.67 2.40
H14 0.53 2.03 -1.25
H15 -0.06 1.44 0.63
H16 -1.37 -1.24 -0.40
Cl17 -0.70 1.67 -3.21

Bonds of each atom but hydrogen, with their lengths:
C1: H5 1.08, C10 1.50, H14 1.08, Cl17 1.79
C2: H3 1.08, C6 1.51, C10 1.49, C12 1.49
C4: C7 1.46, N13 1.16
C6: C2 1.51, C10 1.49, C12 1.49, H16 1.08
C7: C4 1.46, H8 1.08, H9 1.09, C12 1.52
C10: C1 1.50, C2 1.49, C6 1.49, H11 1.09
C12: C2 1.49, C6 1.49, C7 1.52, H15 1.08
N13: C4 1.16
Cl17: C1 1.79

Triple bond: C4#N13

SMILES: N#CC[C@H]1[C@@H]2[C@H](CCl)[C@H]12

Atoms in the order of the SMILES: N13, C4, C7, C12, C2, C10, C1, Cl17, C6

---

Positions:
H1 -3.21 -2.65 2.26
H2 1.84 -1.75 0.47
C3 -2.85 -1.89 1.59
C4 -0.35 0.02 -0.77
C5 -1.46 -0.53 0.06
C6 2.19 0.25 -0.22
C7 -3.49 -0.77 1.15
H8 -3.02 0.92 -0.21
H9 -4.50 -0.52 1.44
H10 0.72 2.92 -0.80
H11 2.43 -0.66 1.71
H12 4.03 0.35 -1.23
N13 0.43 1.95 -0.83
C14 2.53 -0.92 0.65
C15 0.81 0.79 -0.03
H16 0.58 0.91 1.03
O17 -1.48 1.79 -2.19
H18 0.05 -0.71 -1.47
C19 -2.69 0.01 0.27
S20 -1.27 -2.00 0.94
H21 2.77 1.61 -1.73
C22 3.04 0.77 -1.11
C23 -0.64 1.37 -1.44
H24 3.54 -1.27 0.47

Bonds of each atom but hydrogen, with their lengths:
C3: H1 1.08, C7 1.36, S20 1.71
C4: C5 1.49, C15 1.58, H18 1.09, C23 1.53
C5: C4 1.49, C19 1.36, S20 1.72
C6: C14 1.50, C15 1.49, C22 1.34
C7: C3 1.36, H9 1.08, C19 1.42
N13: H10 1.01, C15 1.46, C23 1.36
C14: H2 1.09, C6 1.50, H11 1.10, H24 1.08
C15: C4 1.58, C6 1.49, N13 1.46, H16 1.09
O17: C23 1.20
C19: C5 1.36, C7 1.42, H8 1.08
S20: C3 1.71, C5 1.72
C22: C6 1.34, H12 1.08, H21 1.08
C23: C4 1.53, N13 1.36, O17 1.20

Double bonds: C6=C22, O17=C23
Aromatic bonds: C3:C7, C3:S20, C5:C19, C5:S20, C7:C19

SMILES: C=C(C)[C@H]1NC(=O)[C@@H]1c1cccs1

Atoms in the order of the SMILES: C22, C6, C14, C15, N13, C23, O17, C4, C5, C19, C7, C3, S20

---

Positions:
H1 -0.73 -1.23 0.52
H2 1.69 1.66 -0.02
C3 -0.06 0.49 -0.59
H4 2.01 0.59 2.02
N5 1.56 0.06 1.30
H6 0.87 -0.54 1.72
C7 -2.03 -0.89 -1.06
H8 -0.07 -1.60 -1.07
O9 -0.35 1.40 0.47
N10 -3.09 -0.89 -1.52
H11 -0.10 0.93 -1.58
C12 0.99 0.91 0.32
C13 -0.68 -0.89 -0.51

Bonds of each atom but hydrogen, with their lengths:
C3: O9 1.43, H11 1.08, C12 1.45, C13 1.51
N5: H4 1.00, H6 1.01, C12 1.42
C7: N10 1.16, C13 1.46
O9: C3 1.43, C12 1.43
N10: C7 1.16
C12: H2 1.08, C3 1.45, N5 1.42, O9 1.43
C13: H1 1.09, C3 1.51, C7 1.46, H8 1.09

Triple bond: C7#N10

SMILES: N#CC[C@H]1O[C@H]1N

Atoms in the order of the SMILES: N10, C7, C13, C3, O9, C12, N5